Calculated positions (Å), a relaxed molecule. Atoms in the order of the SMILES, hydrogens last

## C=CO[C@@H](/C=C/[SiH3])c1ccccc1

Bonds of each atom but hydrogen, with their lengths:
C1: C2 1.34, H14 1.08, H15 1.08
C2: C1 1.34, O3 1.36, H16 1.07
O3: C2 1.36, C4 1.41
C4: O3 1.41, C5 1.50, C8 1.51, H17 1.10
C5: C4 1.50, C6 1.33, H18 1.08
C6: C5 1.33, Si7 1.86, H19 1.09
Si7: C6 1.86, H20 1.48, H21 1.48, H22 1.48
C8: C4 1.51, C9 1.40, C13 1.39
C9: C8 1.40, C10 1.39, H23 1.09
C10: C9 1.39, C11 1.40, H24 1.08
C11: C10 1.40, C12 1.39, H25 1.08
C12: C11 1.39, C13 1.39, H26 1.08
C13: C8 1.39, C12 1.39, H27 1.09

Angles: C1–C2–O3 128°, C2–O3–C4 117°, O3–C4–C5 109°, O3–C4–C8 112°, C5–C4–C8 109°, C4–C5–C6 125°, C5–C6–Si7 121°, C4–C8–C9 121°, C4–C8–C13 120°, C9–C8–C13 119°, C8–C9–C10 121°, C9–C10–C11 120°, C10–C11–C12 120°, C11–C12–C13 120°, C8–C13–C12 121°

C4 [C@@H]: H17, C5, C8 clockwise seen from O3
C5=C6 E: C4 and Si7 on opposite sides

Positions:
C1 -1.76 -1.44 -2.29
C2 -0.46 -1.72 -2.16
O3 0.35 -1.46 -1.10
C4 -0.25 -0.89 0.04
C5 0.70 -1.02 1.20
C6 1.91 -1.58 1.14
Si7 3.02 -1.65 2.63
C8 -0.60 0.57 -0.16
C9 0.25 1.41 -0.88
C10 -0.04 2.76 -1.02
C11 -1.19 3.29 -0.43
C12 -2.04 2.46 0.30
C13 -1.74 1.11 0.43
H14 -2.25 -1.73 -3.21
H15 -2.34 -0.93 -1.54
H16 0.10 -2.20 -2.94
H17 -1.17 -1.44 0.28
H18 0.32 -0.59 2.12
H19 2.24 -1.99 0.19
H20 3.37 -3.05 2.97
H21 2.31 -1.04 3.77
H22 4.28 -0.92 2.39
H23 1.14 0.99 -1.34
H24 0.62 3.39 -1.59
H25 -1.41 4.34 -0.54
H26 -2.93 2.87 0.76
H27 -2.41 0.46 0.99